Relaxed molecules: calculated positions (Å); atoms in no particular order

H1: at (-0.798, 1.463, 0.554)
H2: at (-1.802, -2.098, 0.706)
H3: at (-2.324, -0.922, -0.526)
C4: at (-0.342, -0.596, 0.244)
H5: at (1.154, 2.436, -0.535)
H6: at (-0.761, 0.971, -1.143)
O7: at (0.173, -1.476, -0.716)
C8: at (-1.783, -1.049, 0.411)
C9: at (1.158, 1.375, -0.281)
H10: at (0.441, -1.634, 1.660)
O11: at (0.362, -0.698, 1.460)
H12: at (1.671, 1.237, 0.670)
F13: at (-2.415, -0.303, 1.385)
O14: at (1.822, 0.632, -1.312)
C15: at (-0.261, 0.864, -0.180)
H16: at (2.756, 0.847, -1.296)
H17: at (0.948, -1.046, -1.104)

Bonds of each atom but hydrogen, with their lengths:
C4: O7 1.400, C8 1.520, O11 1.409, C15 1.522
O7: C4 1.400, H17 0.968
C8: H2 1.090, H3 1.089, C4 1.520, F13 1.380
C9: H5 1.091, H12 1.089, O14 1.434, C15 1.512
O11: C4 1.409, H10 0.960
F13: C8 1.380
O14: C9 1.434, H16 0.959
C15: H1 1.089, C4 1.522, H6 1.090, C9 1.512

SMILES: OCCC(O)(O)CF

Atoms in the order of the SMILES: O14, C9, C15, C4, O11, O7, C8, F13


O1: at (1.510, 0.689, 0.103)
C2: at (1.652, -0.639, 0.575)
H3: at (3.484, 1.211, 0.459)
H4: at (-2.145, 2.329, -1.273)
C5: at (-0.093, -3.572, 0.636)
O6: at (-0.079, -0.500, 2.280)
H7: at (2.572, 2.224, -0.678)
H8: at (-0.989, 1.083, 3.095)
H9: at (0.969, -2.862, 2.310)
C10: at (0.429, -2.616, 1.403)
H11: at (-0.432, -1.022, 0.299)
H12: at (0.695, 1.664, -2.460)
H13: at (-0.725, 2.166, -3.370)
C14: at (-0.823, 0.703, 2.087)
H15: at (0.054, 0.603, -3.737)
H16: at (-3.434, 0.466, -0.207)
C17: at (-1.074, 0.618, -1.923)
C18: at (-2.465, 0.775, 0.168)
H19: at (0.018, -4.618, 0.888)
H20: at (-2.852, -0.131, 2.001)
H21: at (-0.721, 1.948, -0.330)
C22: at (-2.137, 0.437, 1.418)
C23: at (-0.209, 1.302, -2.949)
C24: at (-1.596, 1.505, -0.805)
H25: at (3.136, 0.613, -1.178)
H26: at (-0.227, 1.431, 1.541)
O27: at (-1.318, -0.567, -1.978)
H28: at (2.388, -0.672, 1.387)
C29: at (0.317, -1.158, 1.081)
H30: at (2.000, -1.286, -0.239)
C31: at (2.742, 1.203, -0.345)
H32: at (-0.646, -3.327, -0.260)

Bonds of each atom but hydrogen, with their lengths:
O1: C2 1.417, C31 1.408
C2: O1 1.417, H28 1.096, C29 1.519, H30 1.096
C5: C10 1.332, H19 1.082, H32 1.081
O6: C14 1.428, C29 1.424
C10: C5 1.332, H9 1.084, C29 1.497
C14: O6 1.428, H8 1.090, C22 1.498, H26 1.088
C17: C23 1.506, C24 1.520, O27 1.211
C18: H16 1.084, C22 1.336, C24 1.495
C22: C14 1.498, C18 1.336, H20 1.083
C23: H12 1.090, H13 1.091, H15 1.086, C17 1.506
C24: H4 1.095, C17 1.520, C18 1.495, H21 1.090
O27: C17 1.211
C29: C2 1.519, O6 1.424, C10 1.497, H11 1.091
C31: O1 1.408, H3 1.094, H7 1.087, H25 1.094

Double bonds: C5=C10, C17=O27, C18=C22

C29 [C@H]: H11, C2, O6 anticlockwise seen from C10
C22=C18 Z: C14 and C24 on the same side

SMILES: C=C[C@H](COC)OC/C=C\CC(C)=O

Atoms in the order of the SMILES: C5, C10, C29, C2, O1, C31, O6, C14, C22, C18, C24, C17, C23, O27